Computed conformers of NCN(OC(F)(F)F)C(=O)O (gas phase, atoms numbered as in the SMILES, hydrogens last, from a machine-learned potential, ±0.4 kJ/mol)

| conformer | shape | ΔE (kJ/mol) |
| --- | --- | --- |
| 1 | H12-N1-C2-N3 -59°; N1-C2-N3-O4 66°; C2-N3-O4-C5 111°; N3-O4-C5-F6 -61°; C2-N3-C9-O10 -27° | 0.0 |
| 2 | H12-N1-C2-N3 -59°; N1-C2-N3-O4 65°; C2-N3-O4-C5 114°; N3-O4-C5-F6 60°; C2-N3-C9-O10 147° | 4.3 |
| 3 | H12-N1-C2-N3 -64°; N1-C2-N3-O4 72°; C2-N3-O4-C5 -121°; N3-O4-C5-F6 -59°; C2-N3-C9-O10 36° | 8.0 |
| 4 | H12-N1-C2-N3 156°; N1-C2-N3-O4 66°; C2-N3-O4-C5 118°; N3-O4-C5-F6 60°; C2-N3-C9-O10 141° | 12.9 |
| 5 | H12-N1-C2-N3 165°; N1-C2-N3-O4 163°; C2-N3-O4-C5 -115°; N3-O4-C5-F6 180°; C2-N3-C9-O10 -141°; hydrogen bond O11-H···N1 1.79 Å | 14.4 |